Geometry, computed (isolated molecules, Å, at the energy minimum):

**CO[C@H](C(C)(C)N(C)C(=O)c1ncno1)[Si](C)(C)C, C12H23N3O3Si**

Rotational constants (GHz): 0.764, 0.187, 0.180

42
CO[C@H](C(C)(C)N(C)C(=O)c1ncno1)[Si](C)(C)C
C -1.878 -0.333 1.619
O -0.858 0.580 1.264
C -0.549 0.579 -0.147
C 0.876 0.040 -0.348
C 1.911 0.980 0.266
C 1.208 -0.107 -1.835
N 0.984 -1.296 0.323
C 1.580 -1.376 1.654
C 0.334 -2.351 -0.211
O -0.444 -2.323 -1.152
C 0.638 -3.705 0.372
N 1.789 -4.278 0.540
C 1.409 -5.533 0.947
N 0.124 -5.721 1.039
O -0.405 -4.489 0.646
Si -1.041 2.338 -0.704
C -0.260 3.630 0.397
C -0.651 2.700 -2.498
C -2.894 2.399 -0.470
H -2.043 -0.225 2.689
H -1.593 -1.365 1.399
H -2.808 -0.113 1.091
H -1.220 -0.121 -0.657
H 2.909 0.547 0.214
H 1.682 1.238 1.297
H 1.921 1.899 -0.315
H 0.425 -0.618 -2.384
H 2.133 -0.673 -1.942
H 1.363 0.877 -2.270
H 1.145 -0.605 2.284
H 1.366 -2.340 2.098
H 2.660 -1.256 1.615
H 2.104 -6.320 1.180
H -0.812 4.567 0.308
H 0.779 3.835 0.139
H -0.299 3.314 1.439
H -0.982 1.895 -3.155
H -1.171 3.611 -2.802
H 0.413 2.859 -2.670
H -3.162 2.237 0.574
H -3.279 3.378 -0.763
H -3.404 1.647 -1.074

**CO[C@H](C(C)(C)c1nnco1)S(=O)(=O)[C@@H](Br)P(C)C, C10H18BrN2O4PS**

Rotational constants (GHz): 0.349, 0.247, 0.190

37
CO[C@H](C(C)(C)c1nnco1)S(=O)(=O)[C@@H](Br)P(C)C
C 2.988 1.933 -0.485
O 2.288 1.295 0.579
C 0.953 1.042 0.334
C 0.214 1.034 1.689
C 0.231 2.475 2.224
C 0.885 0.105 2.701
C -1.212 0.649 1.452
N -1.965 1.006 0.467
N -3.210 0.397 0.679
C -3.084 -0.254 1.779
O -1.858 -0.142 2.338
S 0.773 -0.570 -0.599
O 0.032 -1.504 0.209
O 2.072 -0.934 -1.080
C -0.303 -0.166 -1.986
Br 0.636 1.044 -3.180
P -1.014 -1.573 -2.983
C 0.339 -2.809 -2.947
C -2.189 -2.293 -1.772
H 3.073 1.275 -1.346
H 2.479 2.856 -0.771
H 3.975 2.163 -0.096
H 0.503 1.790 -0.329
H -0.250 3.156 1.523
H 1.260 2.789 2.384
H -0.301 2.523 3.173
H 0.853 -0.931 2.378
H 1.921 0.410 2.825
H 0.380 0.188 3.661
H -3.820 -0.850 2.286
H -1.129 0.404 -1.558
H 1.225 -2.398 -3.429
H 0.595 -3.131 -1.940
H 0.001 -3.667 -3.528
H -2.720 -3.096 -2.285
H -2.921 -1.537 -1.485
H -1.700 -2.681 -0.883

**CO[C@H](C(C)C)C(F)(F)OC(=O)Cc1cnnc(SC(=O)O)c1, C13H16F2N2O5S**

Rotational constants (GHz): 0.392, 0.162, 0.148

39
CO[C@H](C(C)C)C(F)(F)OC(=O)Cc1cnnc(SC(=O)O)c1
C 2.256 -0.774 -1.658
O 1.100 -0.124 -1.142
C 0.480 0.754 -2.051
C 0.042 2.025 -1.321
C 1.287 2.747 -0.816
C -0.923 1.763 -0.171
C -0.661 0.021 -2.774
F -1.513 0.905 -3.315
F -0.186 -0.720 -3.788
O -1.454 -0.758 -1.930
C -1.060 -1.997 -1.509
O -0.155 -2.638 -1.948
C -1.945 -2.420 -0.361
C -1.506 -1.697 0.886
C -2.414 -0.962 1.663
N -2.077 -0.272 2.738
N -0.797 -0.259 3.111
C 0.120 -0.934 2.430
S 1.805 -0.875 2.931
C 1.915 0.240 4.371
O 3.017 0.384 4.807
O 0.824 0.801 4.825
C -0.194 -1.690 1.292
H 3.000 -0.036 -1.964
H 2.005 -1.424 -2.495
H 2.662 -1.372 -0.847
H 1.181 1.039 -2.843
H -0.452 2.657 -2.061
H 1.812 2.136 -0.083
H 1.009 3.685 -0.338
H 1.975 2.975 -1.631
H -1.858 1.319 -0.508
H -0.465 1.099 0.562
H -1.156 2.701 0.331
H -1.835 -3.495 -0.240
H -2.983 -2.183 -0.584
H -3.463 -0.920 1.402
H 0.027 0.509 4.288
H 0.579 -2.211 0.743